Geometry and vibrations (calculated, isolated molecules, Å, at the energy minimum):

CC(=O)NCO[SiH2][SiH3], C3H11NO2Si2:

Harmonic vibrations (cm^-1): 24, 54, 74, 92, 114, 171, 186, 232, 317, 385, 426, 439, 445, 523, 538, 621, 629, 664, 766, 781, 846, 876, 920, 950, 964, 971, 1010, 1061, 1103, 1123, 1162, 1284, 1348, 1406, 1441, 1478, 1494, 1506, 1550, 1737, 2218, 2226, 2235, 2239, 2260, 3059, 3063, 3128, 3142, 3156, 3661
Zero-point energy: 3.849 eV
Entropy at 298.15 K (vibrations below 60 cm^-1 counted as 60): 442.9 J/(mol K)
Rotational constants (GHz): 1.765, 1.157, 0.794

19
CC(=O)NCO[SiH2][SiH3]
Si -2.076 0.482 -0.779
H -0.851 -1.508 1.363
H 2.636 -0.354 1.691
H -3.455 0.982 -0.600
H 0.392 2.978 -0.296
H -1.477 -2.664 -0.657
C 1.347 -0.157 -0.046
O -1.131 1.666 -0.105
H -3.144 -1.970 0.913
Si -1.858 -1.592 0.281
H -1.788 0.390 -2.226
C 2.336 -0.905 0.803
H 3.218 -1.114 0.199
H 0.339 1.705 -1.544
H 1.893 -1.855 1.092
C 0.194 1.926 -0.487
H 1.512 1.517 1.120
N 1.156 1.156 0.255
O 0.755 -0.682 -0.976

O=C(O)C[N@]1C[C@H]1C1CCC1, C8H13NO2:

Harmonic vibrations (cm^-1): 56, 62, 77, 105, 141, 211, 243, 338, 372, 427, 480, 547, 587, 629, 654, 740, 773, 787, 830, 883, 893, 914, 931, 943, 963, 990, 1028, 1033, 1078, 1118, 1127, 1137, 1161, 1201, 1210, 1236, 1252, 1257, 1263, 1264, 1279, 1287, 1302, 1352, 1383, 1418, 1440, 1479, 1487, 1493, 1514, 1522, 1851, 3031, 3054, 3063, 3066, 3072, 3088, 3118, 3119, 3122, 3124, 3138, 3216, 3584
Zero-point energy: 5.613 eV
Entropy at 298.15 K (vibrations below 60 cm^-1 counted as 60): 429.3 J/(mol K)
Rotational constants (GHz): 1.845, 0.716, 0.586

24
O=C(O)C[N@]1C[C@H]1C1CCC1
C -0.651 -1.187 0.493
N 0.081 0.620 -1.131
C -0.608 -0.354 -1.976
H 1.781 -1.635 2.360
H -1.304 2.231 -1.427
H 1.444 -1.339 -0.095
H -1.477 -1.894 0.595
O 1.404 2.329 0.329
H 1.441 1.410 0.007
H 0.678 -2.942 -0.043
H -1.929 0.364 -0.390
O 0.084 4.053 -0.179
C -1.005 -0.182 -0.559
H -1.263 0.039 -2.743
C 0.801 -1.841 1.938
H 0.192 2.296 -2.365
H -0.973 -0.625 2.668
C -0.216 -0.679 1.889
C 0.411 2.914 -0.355
H -0.014 -1.212 -2.258
C -0.233 2.015 -1.400
H 0.379 -2.716 2.428
C 0.689 -1.949 0.401
H 0.286 0.285 1.813